## Calculated effects of one substituent (isolated molecules, 298.15 K, from a machine-learned potential, ±2 kJ/mol)

### Bond dissociation enthalpy

{"substituent": "trifluoromethyl", "molecule": "CN(CC(F)(F)F)C(=O)CCO", "product": "[CH3] + O=C(CCO)[N]CC(F)(F)F", "bond_dissociation_enthalpy_kj_per_mol": 382}
{"substituent": "vinyl", "molecule": "C=CCN(C)C(=O)CCO", "product": "C=CC[N]C(=O)CCO + [CH3]", "bond_dissociation_enthalpy_kj_per_mol": 378}
{"substituent": "H", "molecule": "CN(C)C(=O)CCO", "product": "[CH3] + C[N]C(=O)CCO", "bond_dissociation_enthalpy_kj_per_mol": 375}
{"substituent": "carboxy", "molecule": "CN(CC(=O)O)C(=O)CCO", "product": "[CH3] + O=C(O)C[N]C(=O)CCO", "bond_dissociation_enthalpy_kj_per_mol": 380}
{"substituent": "hydroxymethyl", "molecule": "CN(CCO)C(=O)CCO", "product": "[CH3] + O=C(CCO)[N]CCO", "bond_dissociation_enthalpy_kj_per_mol": 376}

### Deprotonation enthalpy

{"substituent": "carbamoyl", "molecule": "CCC(N)C(=O)NCC(N)=O", "product": "CCC(N)C(=O)N[CH-]C(N)=O", "deprotonation_enthalpy_kj_per_mol": 1519}
{"substituent": "methylsulfonyl", "molecule": "CCC(N)C(=O)NCS(C)(=O)=O", "product": "CCC(N)C(=O)N[CH-]S(C)(=O)=O", "deprotonation_enthalpy_kj_per_mol": 1524}
{"substituent": "acetyl", "molecule": "CCC(N)C(=O)NCC(C)=O", "product": "CCC(N)C(=O)N[CH-]C(C)=O", "deprotonation_enthalpy_kj_per_mol": 1470}
{"substituent": "methoxycarbonyl", "molecule": "CCC(N)C(=O)NCC(=O)OC", "product": "CCC(N)C(=O)N[CH-]C(=O)OC", "deprotonation_enthalpy_kj_per_mol": 1504}
{"substituent": "cyano", "molecule": "CCC(N)C(=O)NCC#N", "product": "CCC(N)C(=O)N[CH-]C#N", "deprotonation_enthalpy_kj_per_mol": 1518}

{"substituent": "hydroxy", "molecule": "CSCNC(=O)NCO", "product": "CSCNC(=O)[N-]CO", "deprotonation_enthalpy_kj_per_mol": 1460}
{"substituent": "ethynyl", "molecule": "C#CCNC(=O)NCSC", "product": "C#CC[N-]C(=O)NCSC", "deprotonation_enthalpy_kj_per_mol": 1459}
{"substituent": "vinyl", "molecule": "C=CCNC(=O)NCSC", "product": "C=CC[N-]C(=O)NCSC", "deprotonation_enthalpy_kj_per_mol": 1472}
{"substituent": "formyl", "molecule": "CSCNC(=O)NCC=O", "product": "CSCNC(=O)[N-]CC=O", "deprotonation_enthalpy_kj_per_mol": 1450}
{"substituent": "tert-butyl", "molecule": "CSCNC(=O)NCC(C)(C)C", "product": "CSCNC(=O)[N-]CC(C)(C)C", "deprotonation_enthalpy_kj_per_mol": 1475}